## Bond strengths (computed, isolated molecules, 298.15 K, some bonds left out, from a machine-learned potential, ±0.02 eV)

### CSc1ccc(-c2ccc(N)cc2)o1

{"bond": "C-S", "radicals_formed": "methyl radical ([CH3]) + Nc1ccc(-c2ccc([S])o2)cc1", "bond_dissociation_enthalpy_ev": 2.444}
{"bond": "N-H", "radicals_formed": "CSc1ccc(-c2ccc([NH])cc2)o1 + hydrogen atom ([H])", "bond_dissociation_enthalpy_ev": 3.836}
{"bond": "C-S", "radicals_formed": "C[S] + Nc1ccc(-c2cc[c]o2)cc1", "bond_dissociation_enthalpy_ev": 4.090}
{"bond": "C-H", "radicals_formed": "[CH2]Sc1ccc(-c2ccc(N)cc2)o1 + hydrogen atom ([H])", "bond_dissociation_enthalpy_ev": 4.143}
{"bond": "C-N", "radicals_formed": "CSc1ccc(-c2cc[c]cc2)o1 + amino radical ([NH2])", "bond_dissociation_enthalpy_ev": 4.540}
{"bond": "C-H", "radicals_formed": "CSc1ccc(-c2c[c]c(N)cc2)o1 + hydrogen atom ([H])", "bond_dissociation_enthalpy_ev": 4.914}
{"bond": "C-H", "radicals_formed": "CSc1ccc(-c2[c]cc(N)cc2)o1 + hydrogen atom ([H])", "bond_dissociation_enthalpy_ev": 4.930}
{"bond": "C-H", "radicals_formed": "CSc1c[c]c(-c2ccc(N)cc2)o1 + hydrogen atom ([H])", "bond_dissociation_enthalpy_ev": 5.171}
{"bond": "C-H", "radicals_formed": "CSc1[c]cc(-c2ccc(N)cc2)o1 + hydrogen atom ([H])", "bond_dissociation_enthalpy_ev": 5.204}
{"bond": "C-C", "radicals_formed": "CSc1cc[c]o1 + Nc1cc[c]cc1", "bond_dissociation_enthalpy_ev": 5.574}

### C=CC(OC(C)=O)c1ccc(C)cc1

{"bond": "C-O", "radicals_formed": "C=C[CH]c1ccc(C)cc1 + CC([O])=O", "bond_dissociation_enthalpy_ev": 2.905}
{"bond": "C-H", "radicals_formed": "C=C[C](OC(C)=O)c1ccc(C)cc1 + hydrogen atom ([H])", "bond_dissociation_enthalpy_ev": 3.447}
{"bond": "C-C", "radicals_formed": "C=C[CH]OC(C)=O + Cc1cc[c]cc1", "bond_dissociation_enthalpy_ev": 3.773}
{"bond": "C-C", "radicals_formed": "vinyl radical ([CH]=C) + CC(=O)O[CH]c1ccc(C)cc1", "bond_dissociation_enthalpy_ev": 3.783}
{"bond": "C-H", "radicals_formed": "[CH2]c1ccc(C(C=C)OC(C)=O)cc1 + hydrogen atom ([H])", "bond_dissociation_enthalpy_ev": 3.878}
{"bond": "C-C", "radicals_formed": "C=CC(O[C]=O)c1ccc(C)cc1 + methyl radical ([CH3])", "bond_dissociation_enthalpy_ev": 4.070}
{"bond": "C-H", "radicals_formed": "[CH2]C(=O)OC(C=C)c1ccc(C)cc1 + hydrogen atom ([H])", "bond_dissociation_enthalpy_ev": 4.276}
{"bond": "C-O", "radicals_formed": "C=CC([O])c1ccc(C)cc1 + acetyl radical (C[C]=O)", "bond_dissociation_enthalpy_ev": 4.365}
{"bond": "C-C", "radicals_formed": "C=CC(OC(C)=O)c1cc[c]cc1 + methyl radical ([CH3])", "bond_dissociation_enthalpy_ev": 4.483}
{"bond": "C-H", "radicals_formed": "C=[C]C(OC(C)=O)c1ccc(C)cc1 + hydrogen atom ([H])", "bond_dissociation_enthalpy_ev": 4.747}
{"bond": "C-H", "radicals_formed": "[CH]=CC(OC(C)=O)c1ccc(C)cc1 + hydrogen atom ([H])", "bond_dissociation_enthalpy_ev": 4.853}
{"bond": "C-H", "radicals_formed": "C=CC(OC(C)=O)c1c[c]c(C)cc1 + hydrogen atom ([H])", "bond_dissociation_enthalpy_ev": 4.885}
{"bond": "C-H", "radicals_formed": "C=CC(OC(C)=O)c1[c]cc(C)cc1 + hydrogen atom ([H])", "bond_dissociation_enthalpy_ev": 4.918}

### CC(=O)c1ccncc1S(C)(=O)=O

{"bond": "C-S", "radicals_formed": "CC(=O)c1ccncc1[S](=O)=O + methyl radical ([CH3])", "bond_dissociation_enthalpy_ev": 3.219}
{"bond": "C-S", "radicals_formed": "CC(=O)c1[c]cncc1 + C[S](=O)=O", "bond_dissociation_enthalpy_ev": 3.430}
{"bond": "C-C", "radicals_formed": "methyl radical ([CH3]) + CS(=O)(=O)c1cnccc1[C]=O", "bond_dissociation_enthalpy_ev": 3.755}
{"bond": "C-C", "radicals_formed": "acetyl radical (C[C]=O) + CS(=O)(=O)c1[c]ccnc1", "bond_dissociation_enthalpy_ev": 4.152}
{"bond": "C-H", "radicals_formed": "[CH2]C(=O)c1ccncc1S(C)(=O)=O + hydrogen atom ([H])", "bond_dissociation_enthalpy_ev": 4.187}
{"bond": "C-H", "radicals_formed": "[CH2]S(=O)(=O)c1cnccc1C(C)=O + hydrogen atom ([H])", "bond_dissociation_enthalpy_ev": 4.528}
{"bond": "C-H", "radicals_formed": "CC(=O)c1c[c]ncc1S(C)(=O)=O + hydrogen atom ([H])", "bond_dissociation_enthalpy_ev": 4.672}
{"bond": "C-H", "radicals_formed": "CC(=O)c1ccn[c]c1S(C)(=O)=O + hydrogen atom ([H])", "bond_dissociation_enthalpy_ev": 4.746}
{"bond": "C-H", "radicals_formed": "CC(=O)c1[c]cncc1S(C)(=O)=O + hydrogen atom ([H])", "bond_dissociation_enthalpy_ev": 4.921}

### Cc1nc(SC2(C(N)=O)CCC(OC(F)(F)F)C(O)S2)cs1

{"bond": "C-S", "radicals_formed": "Cc1nc([S])cs1 + NC(=O)[C]1CCC(OC(F)(F)F)C(O)S1", "bond_dissociation_enthalpy_ev": 2.499}
{"bond": "C-H", "radicals_formed": "[CH2]c1nc(SC2(C(N)=O)CCC(OC(F)(F)F)C(O)S2)cs1 + hydrogen atom ([H])", "bond_dissociation_enthalpy_ev": 3.885}
{"bond": "C-S", "radicals_formed": "Cc1n[c]cs1 + NC(=O)C1([S])CCC(OC(F)(F)F)C(O)S1", "bond_dissociation_enthalpy_ev": 3.998}
{"bond": "C-O", "radicals_formed": "Cc1nc(SC2(C(N)=O)CCC(OC(F)(F)F)[CH]S2)cs1 + hydroxyl radical ([OH])", "bond_dissociation_enthalpy_ev": 4.046}
{"bond": "C-H", "radicals_formed": "Cc1nc(SC2(C(N)=O)CCC(OC(F)(F)F)[C](O)S2)cs1 + hydrogen atom ([H])", "bond_dissociation_enthalpy_ev": 4.079}
{"bond": "C-H", "radicals_formed": "Cc1nc(SC2(C(N)=O)[CH]CC(OC(F)(F)F)C(O)S2)cs1 + hydrogen atom ([H])", "bond_dissociation_enthalpy_ev": 4.317}
{"bond": "C-H", "radicals_formed": "Cc1nc(SC2(C(N)=O)C[CH]C(OC(F)(F)F)C(O)S2)cs1 + hydrogen atom ([H])", "bond_dissociation_enthalpy_ev": 4.327}
{"bond": "C-O", "radicals_formed": "Cc1nc(SC2(C(N)=O)CC[CH]C(O)S2)cs1 + [O]C(F)(F)F", "bond_dissociation_enthalpy_ev": 4.328}
{"bond": "C-H", "radicals_formed": "Cc1nc(SC2(C(N)=O)CC[C](OC(F)(F)F)C(O)S2)cs1 + hydrogen atom ([H])", "bond_dissociation_enthalpy_ev": 4.343}
{"bond": "C-N", "radicals_formed": "Cc1nc(SC2([C]=O)CCC(OC(F)(F)F)C(O)S2)cs1 + amino radical ([NH2])", "bond_dissociation_enthalpy_ev": 4.475}
{"bond": "C-O", "radicals_formed": "Cc1nc(SC2(C(N)=O)CCC([O])C(O)S2)cs1 + F[C](F)F", "bond_dissociation_enthalpy_ev": 4.551}
{"bond": "C-C", "radicals_formed": "methyl radical ([CH3]) + NC(=O)C1(Sc2cs[c]n2)CCC(OC(F)(F)F)C(O)S1", "bond_dissociation_enthalpy_ev": 4.563}
{"bond": "O-H", "radicals_formed": "Cc1nc(SC2(C(N)=O)CCC(OC(F)(F)F)C([O])S2)cs1 + hydrogen atom ([H])", "bond_dissociation_enthalpy_ev": 4.718}
{"bond": "N-H", "radicals_formed": "Cc1nc(SC2(C([NH])=O)CCC(OC(F)(F)F)C(O)S2)cs1 + hydrogen atom ([H])", "bond_dissociation_enthalpy_ev": 4.838}
{"bond": "C-H", "radicals_formed": "Cc1nc(SC2(C(N)=O)CCC(OC(F)(F)F)C(O)S2)[c]s1 + hydrogen atom ([H])", "bond_dissociation_enthalpy_ev": 5.191}
{"bond": "C-F", "radicals_formed": "Cc1nc(SC2(C(N)=O)CCC(O[C](F)F)C(O)S2)cs1 + fluorine atom ([F])", "bond_dissociation_enthalpy_ev": 5.558}

### Cc1nccc([N+](=O)[O-])n1

{"bond": "C-N", "radicals_formed": "Cc1n[c]ccn1 + O=[N+][O-]", "bond_dissociation_enthalpy_ev": 2.759}
{"bond": "C-H", "radicals_formed": "[CH2]c1nccc([N+](=O)[O-])n1 + hydrogen atom ([H])", "bond_dissociation_enthalpy_ev": 4.011}
{"bond": "C-C", "radicals_formed": "methyl radical ([CH3]) + O=[N+]([O-])c1ccn[c]n1", "bond_dissociation_enthalpy_ev": 4.551}
{"bond": "C-H", "radicals_formed": "Cc1n[c]cc([N+](=O)[O-])n1 + hydrogen atom ([H])", "bond_dissociation_enthalpy_ev": 4.673}
{"bond": "C-H", "radicals_formed": "Cc1nc[c]c([N+](=O)[O-])n1 + hydrogen atom ([H])", "bond_dissociation_enthalpy_ev": 5.074}

### C#Cc1ncc(C#N)cn1

{"bond": "C-H", "radicals_formed": "C#Cc1n[c]c(C#N)cn1 + hydrogen atom ([H])", "bond_dissociation_enthalpy_ev": 4.690}
{"bond": "C-C", "radicals_formed": "C#Cc1nc[c]cn1 + [C]#N", "bond_dissociation_enthalpy_ev": 5.749}
{"bond": "C-C", "radicals_formed": "[C]#C + N#Cc1cn[c]nc1", "bond_dissociation_enthalpy_ev": 5.798}
{"bond": "C-H", "radicals_formed": "[C]#Cc1ncc(C#N)cn1 + hydrogen atom ([H])", "bond_dissociation_enthalpy_ev": 5.827}